# Conformers (calculated, gas phase, atoms numbered as in the SMILES, hydrogens last, machine-learned potential, ±0.4 kJ/mol)

## CN(C)C/C(=N\O)B(O)O

conformer,shape,energy above the lowest (kJ/mol)
1,C1-N2-C4-C5 164°; N2-C4-C5-N6 157°; C5-N6-O7-H19 -179°; C4-C5-B8-O9 3°; C5-B8-O9-H20 4°; hydrogen bond O9-H···N2 1.88 Å; hydrogen bond O10-H···N6 2.28 Å,0.0
2,C1-N2-C4-C5 -65°; N2-C4-C5-N6 94°; C5-N6-O7-H19 178°; C4-C5-B8-O9 -8°; C5-B8-O9-H20 -178°; hydrogen bond O10-H···N6 2.28 Å,19.8
3,C1-N2-C4-C5 -172°; N2-C4-C5-N6 44°; C5-N6-O7-H19 -15°; C4-C5-B8-O9 4°; C5-B8-O9-H20 0°; hydrogen bond O7-H···N2 1.78 Å; hydrogen bond O10-H···N6 2.21 Å,23.7
4,C1-N2-C4-C5 -171°; N2-C4-C5-N6 82°; C5-N6-O7-H19 178°; C4-C5-B8-O9 -179°; C5-B8-O9-H20 0°; hydrogen bond O9-H···N6 2.26 Å,32.7
5,C1-N2-C4-C5 62°; N2-C4-C5-N6 96°; C5-N6-O7-H19 178°; C4-C5-B8-O9 161°; C5-B8-O9-H20 177°,49.1

## CN(C)C/C(=N/O)C(F)F

conformer,shape,energy above the lowest (kJ/mol)
1,C1-N2-C4-C5 -78°; N2-C4-C5-N6 101°; C5-N6-O7-H19 180°; C4-C5-C8-F9 -105°,0.0
2,C1-N2-C4-C5 -69°; N2-C4-C5-N6 124°; C5-N6-O7-H19 180°; C4-C5-C8-F9 120°,4.3
3,C1-N2-C4-C5 -63°; N2-C4-C5-N6 -79°; C5-N6-O7-H19 -180°; C4-C5-C8-F9 80°,5.5
4,C1-N2-C4-C5 65°; N2-C4-C5-N6 60°; C5-N6-O7-H19 179°; C4-C5-C8-F9 56°,7.3

## CN(C)C/C(=N\O)C(F)F

conformer,shape,energy above the lowest (kJ/mol)
1,C1-N2-C4-C5 169°; N2-C4-C5-N6 -41°; C5-N6-O7-H19 14°; C4-C5-C8-F9 -63°; hydrogen bond O7-H···N2 1.78 Å,0.0
2,C1-N2-C4-C5 -69°; N2-C4-C5-N6 101°; C5-N6-O7-H19 178°; C4-C5-C8-F9 -57°,13.3
3,C1-N2-C4-C5 -74°; N2-C4-C5-N6 114°; C5-N6-O7-H19 180°; C4-C5-C8-F9 -176°,15.7
4,C1-N2-C4-C5 -64°; N2-C4-C5-N6 88°; C5-N6-O7-H19 178°; C4-C5-C8-F9 61°,16.2

## CN(C)C/C(=N/O)c1ccc(C(F)(F)F)cc1

conformer,shape,energy above the lowest (kJ/mol)
1,C1-N2-C4-C5 -71°; N2-C4-C5-N6 106°; C5-N6-O7-H26 178°; C4-C5-C8-C9 47°; C10-C11-C12-F13 33°,0.0
2,C1-N2-C4-C5 173°; N2-C4-C5-N6 129°; C5-N6-O7-H26 -177°; C4-C5-C8-C9 138°; C10-C11-C12-F13 148°,1.7
3,C1-N2-C4-C5 -171°; N2-C4-C5-N6 -123°; C5-N6-O7-H26 177°; C4-C5-C8-C9 47°; C10-C11-C12-F13 178°,1.9
4,C1-N2-C4-C5 -58°; N2-C4-C5-N6 107°; C5-N6-O7-H26 -176°; C4-C5-C8-C9 128°; C10-C11-C12-F13 -15°,7.4

## CN(C)C/C(=N\O)c1ccc(C(F)(F)F)cc1

conformer,shape,energy above the lowest (kJ/mol)
1,C1-N2-C4-C5 -171°; N2-C4-C5-N6 -105°; C5-N6-O7-H26 -180°; C4-C5-C8-C9 -21°; C10-C11-C12-F13 107°,0.0
2,C1-N2-C4-C5 -66°; N2-C4-C5-N6 106°; C5-N6-O7-H26 180°; C4-C5-C8-C9 17°; C10-C11-C12-F13 -154°,0.2
3,C1-N2-C4-C5 -65°; N2-C4-C5-N6 122°; C5-N6-O7-H26 179°; C4-C5-C8-C9 168°; C10-C11-C12-F13 117°,2.5
4,C1-N2-C4-C5 66°; N2-C4-C5-N6 50°; C5-N6-O7-H26 -21°; C4-C5-C8-C9 32°; C10-C11-C12-F13 89°; hydrogen bond O7-H···N2 1.80 Å,4.0

## CN(C)C/C(Cl)=N\O

conformer,shape,energy above the lowest (kJ/mol)
1,C1-N2-C4-C5 -69°; N2-C4-C5-Cl6 144°; C5-N7-O8-H17 15°; hydrogen bond O8-H···N2 1.79 Å,0.0
2,C1-N2-C4-C5 -169°; N2-C4-C5-Cl6 70°; C5-N7-O8-H17 -179°,0.9
3,C1-N2-C4-C5 65°; N2-C4-C5-Cl6 -86°; C5-N7-O8-H17 178°,2.2
4,C1-N2-C4-C5 -67°; N2-C4-C5-Cl6 102°; C5-N7-O8-H17 -179°,6.9

17
CN(C)C/C(Cl)=N\O conformer 1, 0.0 kJ/mol
C -0.7080 0.5166 1.2329
N -0.4510 0.2335 -0.1746
C -1.6810 -0.1343 -0.8607
C 0.5414 -0.8266 -0.3140
C 1.9070 -0.3726 0.1318
Cl 2.8632 -1.5737 0.9296
N 2.4700 0.7566 -0.0461
O 1.7248 1.7101 -0.7146
H -1.1139 -0.3612 1.7522
H -1.4219 1.3333 1.3104
H 0.2160 0.8176 1.7231
H -1.4796 -0.2906 -1.9184
H -2.4038 0.6719 -0.7588
H -2.1200 -1.0510 -0.4449
H 0.6069 -1.1000 -1.3699
H 0.2601 -1.7262 0.2465
H 0.7900 1.3965 -0.7246

17
CN(C)C/C(Cl)=N\O conformer 2, 0.9 kJ/mol
C -0.5092 -1.2629 1.6433
N -0.5117 -0.7183 0.2977
C 0.5867 -1.2758 -0.4749
C -0.4227 0.7311 0.3530
C -0.6936 1.3389 -0.9903
Cl -2.3167 1.2382 -1.5589
N 0.1188 1.9264 -1.7751
O 1.4186 1.9448 -1.2466
H 0.4092 -1.0104 2.1957
H -0.5887 -2.3470 1.5916
H -1.3642 -0.8803 2.1979
H 1.5648 -1.0592 -0.0202
H 0.5805 -0.8653 -1.4828
H 0.4633 -2.3548 -0.5424
H -1.1885 1.0961 1.0379
H 0.5567 1.0790 0.7048
H 1.8966 2.4194 -1.9307

17
CN(C)C/C(Cl)=N\O conformer 3, 2.2 kJ/mol
C -0.9742 -0.2397 -1.6684
N 0.2736 0.1342 -1.0249
C 1.0054 -1.0406 -0.5855
C 0.1200 1.1260 0.0234
C -0.6826 0.6928 1.2323
Cl -2.4008 0.8729 1.1516
N -0.2568 0.2102 2.3317
O 1.1430 0.1115 2.3342
H -1.6270 -0.8490 -1.0297
H -0.7451 -0.8142 -2.5649
H -1.5206 0.6557 -1.9596
H 1.9617 -0.7414 -0.1626
H 1.1848 -1.6819 -1.4470
H 0.4623 -1.6243 0.1715
H -0.3643 2.0052 -0.3992
H 1.1100 1.4051 0.3789
H 1.3103 -0.2225 3.2183

17
CN(C)C/C(Cl)=N\O conformer 4, 6.9 kJ/mol
C 1.0797 -0.8589 0.9975
N 0.0270 -0.6665 0.0148
C 0.1350 -1.6564 -1.0411
C 0.0794 0.6641 -0.5684
C -0.2572 1.7328 0.4310
Cl 1.0415 2.6385 1.1203
N -1.4198 2.0757 0.8202
O -2.4004 1.3042 0.1911
H 2.0838 -0.7226 0.5657
H 1.0100 -1.8682 1.3984
H 0.9619 -0.1565 1.8199
H -0.6800 -1.5263 -1.7510
H 0.0624 -2.6529 -0.6097
H 1.0889 -1.5845 -1.5869
H -0.6708 0.7164 -1.3573
H 1.0644 0.8867 -1.0042
H -3.2059 1.6743 0.5595